# Conformers of Nc1coc(C2CC2)n1 (calculated, isolated molecules, atoms numbered as in the SMILES, hydrogens last, from a machine-learned potential, ±0.1 kcal/mol)

{"conformer": "1", "shape": "H10-N1-C2-C3 -32°; O4-C5-C6-C7 146°", "relative_energy_kcal_per_mol": 0.00}
{"conformer": "2", "shape": "H10-N1-C2-C3 -32°; O4-C5-C6-C7 -34°", "relative_energy_kcal_per_mol": 0.28}

17
Nc1coc(C2CC2)n1 conformer 1, 0.00 kcal/mol
N 0.1831 0.1066 3.1912
C 0.3219 0.5551 1.8832
C 0.7378 1.7451 1.3908
O 0.6098 1.6858 0.0147
C 0.1233 0.4578 -0.2255
C -0.1260 0.0827 -1.6173
C 0.0831 -1.3592 -2.0124
C -1.3037 -0.8164 -1.9073
N -0.0688 -0.2621 0.8357
H 0.8566 0.4986 3.8283
H 0.1916 -0.9001 3.2310
H 1.1053 2.6602 1.8098
H 0.1188 0.8484 -2.3362
H 0.4905 -1.5447 -2.9939
H 0.4182 -2.0167 -1.2254
H -1.8883 -1.1132 -1.0505
H -1.8533 -0.6278 -2.8162

17
Nc1coc(C2CC2)n1 conformer 2, 0.28 kcal/mol
N -0.3120 0.9120 -3.3423
C -0.0997 0.7907 -1.9749
C 0.4842 1.6281 -1.0874
O 0.5054 0.9803 0.1353
C -0.0732 -0.2100 -0.1046
C -0.2124 -1.1495 1.0064
C 0.8559 -1.2037 2.0709
C -0.4830 -0.6234 2.3950
N -0.4538 -0.3849 -1.3312
H -0.4601 1.8591 -3.6489
H -1.0615 0.3115 -3.6471
H 0.9121 2.6099 -1.1281
H -0.6827 -2.0753 0.7171
H 1.6825 -0.5190 1.9619
H 1.1033 -2.1768 2.4647
H -0.5486 0.4482 2.5014
H -1.1564 -1.1972 3.0121